**Enthalpies of homolysis of O=CCCC(CC(=O)O)c1ccccc1, calculated (isolated molecules, 298.15 K, from a machine-learned potential, ±0.03 eV)**

bond: radicals formed; enthalpy of homolysis (eV)
C-C: O=CCC[CH]c1ccccc1 + [CH2]C(=O)O; 3.243
C-C: [CH2]CC=O + O=C(O)C[CH]c1ccccc1; 3.400
C-C: [CH2]C=O + [CH2]C(CC(=O)O)c1ccccc1; 3.628
C-C: [CH]=O + [CH2]CC(CC(=O)O)c1ccccc1; 3.659
C-H: O=CCC[C](CC(=O)O)c1ccccc1 + [H]; 3.826
C-H: O=[C]CCC(CC(=O)O)c1ccccc1 + [H]; 3.879
C-H: O=C[CH]CC(CC(=O)O)c1ccccc1 + [H]; 3.954
C-C: [CH2]C(CCC=O)c1ccccc1 + O=[C]O; 4.035
C-H: O=CCCC([CH]C(=O)O)c1ccccc1 + [H]; 4.093
C-H: O=CC[CH]C(CC(=O)O)c1ccccc1 + [H]; 4.319
C-C: O=CCC[CH]CC(=O)O + [c]1ccccc1; 4.389
O-H: [O]C(=O)CC(CCC=O)c1ccccc1 + [H]; 4.747
C-O: O=[C]CC(CCC=O)c1ccccc1 + [OH]; 4.748
C-H: O=CCCC(CC(=O)O)c1[c]cccc1 + [H]; 4.841
C-H: O=CCCC(CC(=O)O)c1c[c]ccc1 + [H]; 4.878
C-H: O=CCCC(CC(=O)O)c1cc[c]cc1 + [H]; 4.896